Geometry and vibrations, computed (isolated molecules, Å, at the energy minimum)

**CC(C)(C)[C@H]1NC(=O)[C@@H]1CO, C8H15NO2**

Harmonic vibrations (cm^-1): 54, 78, 94, 134, 187, 215, 222, 256, 264, 288, 307, 334, 386, 401, 427, 442, 492, 554, 576, 726, 748, 797, 846, 916, 944, 953, 957, 961, 1010, 1028, 1039, 1054, 1088, 1123, 1170, 1202, 1233, 1247, 1264, 1288, 1314, 1323, 1382, 1390, 1401, 1405, 1411, 1421, 1432, 1488, 1492, 1493, 1506, 1511, 1515, 1527, 1837, 3023, 3025, 3037, 3038, 3046, 3098, 3101, 3101, 3102, 3104, 3108, 3111, 3120, 3607, 3814
Zero-point energy: 142.4 kcal/mol
Entropy at 298.15 K (vibrations below 60 cm^-1 counted as 60): 450.2 J/(mol K)
Rotational constants (GHz): 1.709, 0.791, 0.670

26
CC(C)(C)[C@H]1NC(=O)[C@@H]1CO
C -1.0552 -1.6054 -0.8792
C -0.6238 -0.9653 0.4380
C -1.8115 -0.9132 1.3976
C 0.4974 -1.7831 1.0720
C -0.1938 0.4670 0.1371
N 0.4019 1.2211 1.2584
C 1.4990 1.6229 0.5479
O 2.3586 2.4422 0.7569
C 1.1158 0.7397 -0.6475
C 1.0073 1.5157 -1.9440
O 0.2954 2.7302 -1.7788
H -1.4101 -2.6224 -0.7100
H -1.8630 -1.0391 -1.3455
H -0.2232 -1.6543 -1.5838
H -2.6302 -0.3274 0.9763
H -2.1837 -1.9174 1.6019
H -1.5237 -0.4659 2.3504
H 0.8650 -1.3073 1.9804
H 0.1275 -2.7750 1.3326
H 1.3385 -1.9159 0.3918
H -1.0278 1.0130 -0.3116
H -0.0419 1.6993 2.0263
H 1.7581 -0.1316 -0.7648
H 0.4561 0.9384 -2.6851
H 2.0097 1.7030 -2.3356
H 0.8576 3.3307 -1.2818

**CC(C)(C)[C@H]1NC(=O)[C@@H]1c1ccccc1, C13H17NO**

Harmonic vibrations (cm^-1): 29, 47, 70, 95, 129, 176, 219, 241, 254, 273, 278, 293, 324, 345, 381, 396, 410, 428, 487, 509, 556, 577, 627, 703, 714, 732, 755, 796, 863, 877, 916, 945, 951, 953, 961, 970, 992, 1000, 1009, 1019, 1037, 1053, 1056, 1071, 1104, 1167, 1176, 1194, 1206, 1225, 1233, 1254, 1285, 1308, 1318, 1327, 1362, 1384, 1398, 1404, 1406, 1432, 1481, 1489, 1491, 1493, 1512, 1515, 1526, 1536, 1628, 1653, 1844, 3022, 3025, 3037, 3041, 3080, 3097, 3100, 3105, 3106, 3111, 3121, 3178, 3186, 3194, 3201, 3208, 3618
Zero-point energy: 172.0 kcal/mol
Entropy at 298.15 K (vibrations below 60 cm^-1 counted as 60): 496.6 J/(mol K)
Rotational constants (GHz): 1.028, 0.411, 0.325

32
CC(C)(C)[C@H]1NC(=O)[C@@H]1c1ccccc1
C 0.9440 0.4941 -3.1428
C 0.3145 0.9550 -1.8288
C -1.2065 0.8840 -1.9392
C 0.7457 2.3914 -1.5449
C 0.7580 -0.0089 -0.7277
N 2.1859 0.0279 -0.3814
C 1.9966 0.2520 0.9523
O 2.7536 0.3264 1.8844
C 0.4669 0.3364 0.7619
C -0.3473 -0.6168 1.5907
C -1.4233 -1.3199 1.0502
C -2.1836 -2.1716 1.8454
C -1.8766 -2.3291 3.1915
C -0.8038 -1.6319 3.7369
C -0.0436 -0.7804 2.9439
H 2.0327 0.5571 -3.1002
H 0.6090 1.1231 -3.9679
H 0.6678 -0.5371 -3.3696
H -1.5617 1.5545 -2.7219
H -1.5357 -0.1261 -2.1898
H -1.6842 1.1761 -1.0026
H 0.4838 3.0258 -2.3918
H 1.8221 2.4577 -1.3911
H 0.2484 2.7998 -0.6654
H 0.4259 -1.0194 -0.9799
H 3.0089 -0.2735 -0.8765
H 0.1129 1.3595 0.8931
H -1.6747 -1.2029 0.0048
H -3.0144 -2.7104 1.4115
H -2.4663 -2.9908 3.8097
H -0.5548 -1.7525 4.7819
H 0.7998 -0.2494 3.3633

**CC(C)(C)[C@H]1NC(=O)[C@H]1c1ccco1, C11H15NO2**

Harmonic vibrations (cm^-1): 54, 75, 83, 99, 128, 189, 228, 246, 259, 275, 291, 307, 343, 358, 390, 416, 490, 522, 552, 610, 616, 688, 704, 748, 802, 823, 846, 883, 889, 899, 950, 953, 957, 964, 964, 1002, 1032, 1051, 1057, 1066, 1103, 1145, 1180, 1207, 1232, 1236, 1254, 1263, 1297, 1313, 1351, 1389, 1395, 1401, 1408, 1427, 1434, 1488, 1491, 1497, 1512, 1516, 1528, 1546, 1641, 1851, 3021, 3023, 3030, 3038, 3077, 3097, 3100, 3104, 3108, 3130, 3134, 3260, 3271, 3292, 3616
Zero-point energy: 153.3 kcal/mol
Entropy at 298.15 K (vibrations below 60 cm^-1 counted as 60): 477.8 J/(mol K)
Rotational constants (GHz): 0.932, 0.656, 0.456

29
CC(C)(C)[C@H]1NC(=O)[C@H]1c1ccco1
C -0.5773 -1.4567 0.4011
C -0.6927 -0.1912 1.2478
C -0.6973 -0.5904 2.7260
C -1.9932 0.5436 0.9287
C 0.4709 0.7831 1.0604
N 1.8109 0.2532 1.3543
C 2.3946 0.6943 0.2022
O 3.5254 0.6701 -0.2049
C 1.0502 1.2233 -0.3355
C 0.6320 0.5886 -1.6008
C 1.2584 -0.2780 -2.4355
C 0.3431 -0.5357 -3.5063
C -0.7619 0.2010 -3.2426
O -0.6037 0.9046 -2.0869
H 0.4080 -1.9116 0.5049
H -0.7555 -1.2641 -0.6546
H -1.3205 -2.1810 0.7374
H -0.7402 0.2872 3.3738
H 0.1922 -1.1681 2.9821
H -1.5670 -1.2112 2.9420
H -2.8443 -0.1184 1.0922
H -2.0151 0.8775 -0.1071
H -2.1174 1.4139 1.5759
H 0.2556 1.6733 1.6586
H 2.2445 -0.0078 2.2247
H 1.0569 2.3095 -0.4320
H 2.2493 -0.6728 -2.2975
H 0.4917 -1.1770 -4.3565
H -1.6972 0.3407 -3.7518

**CC(C)[C@H]1C(=O)N[C@H]1C, C7H13NO**

Harmonic vibrations (cm^-1): 40, 73, 158, 192, 220, 245, 257, 303, 319, 357, 391, 443, 491, 555, 680, 741, 815, 871, 910, 922, 939, 980, 1035, 1046, 1085, 1128, 1158, 1183, 1200, 1214, 1222, 1292, 1301, 1351, 1384, 1402, 1403, 1405, 1422, 1425, 1493, 1496, 1501, 1506, 1513, 1520, 1839, 3028, 3030, 3034, 3043, 3052, 3063, 3099, 3105, 3114, 3120, 3133, 3137, 3618
Zero-point energy: 121.5 kcal/mol
Entropy at 298.15 K (vibrations below 60 cm^-1 counted as 60): 407.1 J/(mol K)
Rotational constants (GHz): 1.981, 1.568, 0.967

22
CC(C)[C@H]1C(=O)N[C@H]1C
C -2.1472 0.9253 0.3401
C -1.0185 0.0407 -0.1814
C -1.1823 -0.1951 -1.6790
C 0.3238 0.6857 0.1208
C 0.6964 0.9155 1.5987
O 0.1877 1.4538 2.5487
N 1.8802 0.2535 1.4392
C 1.6527 -0.1391 0.0443
C 1.5739 -1.6363 -0.1614
H -2.1282 1.8951 -0.1612
H -2.0536 1.1001 1.4095
H -3.1138 0.4637 0.1383
H -1.0714 -0.9203 0.3374
H -1.1737 0.7590 -2.2093
H -2.1333 -0.6843 -1.8891
H -0.3872 -0.8148 -2.0910
H 0.4091 1.6238 -0.4331
H 2.6078 0.0286 2.0974
H 2.3850 0.3010 -0.6340
H 0.8225 -2.0822 0.4882
H 1.3345 -1.8800 -1.1953
H 2.5355 -2.0936 0.0722

**CC(C)[C@H]1C(=O)N[C@H]1C#N, C7H10N2O**

Harmonic vibrations (cm^-1): 50, 85, 119, 155, 212, 224, 250, 268, 317, 344, 405, 431, 494, 530, 603, 693, 784, 805, 898, 923, 942, 976, 994, 1032, 1081, 1141, 1162, 1187, 1196, 1220, 1273, 1288, 1353, 1374, 1381, 1403, 1410, 1429, 1495, 1500, 1513, 1520, 1865, 2291, 3028, 3032, 3037, 3077, 3094, 3105, 3110, 3121, 3136, 3622
Zero-point energy: 102.9 kcal/mol
Entropy at 298.15 K (vibrations below 60 cm^-1 counted as 60): 416.3 J/(mol K)
Rotational constants (GHz): 1.526, 1.379, 0.823

20
CC(C)[C@H]1C(=O)N[C@H]1C#N
C -0.9338 -1.4247 1.0034
C 0.2624 -0.5647 0.6125
C 1.1143 -0.2308 1.8325
C -0.2011 0.7197 -0.0527
C 0.8749 1.6254 -0.6833
O 1.8748 2.1682 -0.3068
N 0.2461 1.5879 -1.9053
C -0.8034 0.6627 -1.4990
C -0.7399 -0.6385 -2.1695
N -0.6932 -1.6588 -2.7116
H -0.5993 -2.3480 1.4745
H -1.5625 -0.8920 1.7195
H -1.5447 -1.6949 0.1428
H 0.8770 -1.1183 -0.1036
H 1.9649 0.3931 1.5665
H 0.5199 0.3051 2.5749
H 1.4805 -1.1463 2.2953
H -0.8522 1.2837 0.6172
H 0.5271 1.9096 -2.8168
H -1.8119 1.0618 -1.5905

**CC(C)[C@H]1C(=O)N[C@@H]1CCl, C7H12ClNO**

Harmonic vibrations (cm^-1): 53, 73, 93, 122, 140, 231, 234, 254, 268, 338, 361, 403, 431, 498, 576, 684, 725, 762, 870, 874, 923, 937, 968, 988, 1021, 1075, 1094, 1148, 1152, 1186, 1197, 1216, 1237, 1253, 1294, 1311, 1356, 1385, 1395, 1407, 1415, 1425, 1481, 1496, 1499, 1511, 1520, 1849, 3014, 3026, 3032, 3056, 3062, 3086, 3098, 3105, 3112, 3131, 3153, 3625
Zero-point energy: 116.1 kcal/mol
Entropy at 298.15 K (vibrations below 60 cm^-1 counted as 60): 437.2 J/(mol K)
Rotational constants (GHz): 1.788, 0.658, 0.506

22
CC(C)[C@H]1C(=O)N[C@@H]1CCl
C 2.3599 0.4200 -0.7281
C 1.1614 -0.4113 -0.2868
C 1.4450 -1.1330 1.0248
C -0.0672 0.4718 -0.1513
C -0.6626 1.0239 -1.4614
O -0.2594 1.6879 -2.3792
N -1.8678 0.4256 -1.2067
C -1.4424 -0.2306 0.0263
C -2.2258 0.1628 1.2493
Cl -3.8995 -0.4552 1.1413
H 2.6061 1.1612 0.0347
H 2.1525 0.9471 -1.6574
H 3.2336 -0.2151 -0.8707
H 0.9513 -1.1581 -1.0598
H 2.3165 -1.7796 0.9294
H 1.6496 -0.4113 1.8181
H 0.6029 -1.7513 1.3384
H 0.1053 1.2598 0.5863
H -2.6942 0.3170 -1.7709
H -1.3872 -1.3171 -0.0612
H -2.2918 1.2442 1.3354
H -1.7863 -0.2584 2.1496